Distorted molecules, computed positions (Å) and forces (eV/Å, ±0.009). Atoms in the order of the SMILES, hydrogens last

## C=C[C@@H](OC/C=C\C#N)C(=C)C

Energy above the relaxed shape: 1.10 eV

25
positions, forces
C 2.73 -0.90 1.27 -1.34 2.39 1.98
C 1.69 0.02 1.41 5.04 -2.08 1.59
C 0.61 0.09 0.51 -3.41 1.29 0.15
O 0.67 -0.85 -0.48 1.36 -1.82 -1.41
C -0.16 -0.60 -1.59 0.18 -2.35 0.20
C 0.40 0.41 -2.46 0.70 0.41 -0.32
C -0.25 1.52 -2.78 -0.99 -0.17 -0.02
C -1.61 1.85 -2.42 8.79 -2.56 -2.35
N -2.61 2.12 -2.08 -8.62 2.36 2.74
C -0.70 -0.10 1.27 -0.51 -0.48 1.14
C -1.60 0.85 1.32 -1.66 1.79 -0.07
C -0.96 -1.38 1.97 1.62 -0.76 0.37
H 2.69 -1.63 0.52 0.04 -0.84 -1.10
H 3.56 -0.96 2.01 -0.78 0.19 -0.61
H 1.75 0.70 2.27 -0.35 -0.09 -0.55
H 0.47 1.09 0.12 0.43 0.53 -0.39
H -1.12 -0.43 -1.21 -1.32 0.90 0.06
H -0.28 -1.57 -2.14 0.51 0.51 0.36
H 1.42 0.30 -2.86 -0.62 -0.12 0.38
H 0.20 2.18 -3.43 0.76 1.39 -1.12
H -2.58 0.81 1.86 1.10 -0.33 -0.45
H -1.46 1.78 0.77 0.04 -0.15 0.11
H -0.82 -2.17 1.26 -0.04 -0.75 -0.51
H -1.93 -1.51 2.41 -0.27 0.38 0.15
H -0.16 -1.61 2.73 -0.66 0.37 -0.33

## CC/C=C(/O)Cc1ccccc1

Energy above the relaxed shape: 0.27 eV

26
positions, forces
C 1.87 0.44 2.34 -0.30 -2.79 -3.67
C 0.75 1.40 2.13 -0.36 0.84 0.56
C -0.61 0.77 2.11 0.08 -0.09 0.03
C -1.41 0.65 1.05 0.02 0.00 0.00
O -2.61 -0.01 1.10 0.01 0.00 0.02
C -1.14 1.15 -0.34 0.01 -0.03 -0.02
C -0.54 0.07 -1.21 -0.01 0.00 0.01
C -1.33 -0.98 -1.69 0.02 0.03 0.01
C -0.77 -1.98 -2.46 0.01 -0.01 0.00
C 0.59 -1.96 -2.77 0.01 0.04 0.02
C 1.38 -0.91 -2.30 -0.01 -0.02 -0.02
C 0.81 0.10 -1.53 -0.03 -0.01 0.00
H 1.86 -0.31 1.40 0.07 1.39 1.82
H 2.84 0.86 2.30 0.80 0.65 0.34
H 1.74 -0.23 3.16 -0.10 -0.21 0.98
H 0.90 2.00 1.23 0.09 -0.08 0.01
H 0.81 2.10 2.97 -0.30 0.27 -0.05
H -0.94 0.32 3.05 0.00 0.00 0.00
H -2.72 -0.40 1.97 0.00 0.01 -0.02
H -2.09 1.48 -0.76 0.00 0.01 0.00
H -0.48 2.01 -0.30 0.00 0.01 0.00
H -2.38 -1.00 -1.44 -0.01 0.00 0.00
H -1.39 -2.79 -2.82 -0.01 -0.01 0.00
H 1.02 -2.74 -3.37 0.00 -0.01 -0.01
H 2.43 -0.88 -2.54 0.01 0.00 0.00
H 1.43 0.91 -1.17 0.01 0.00 0.01

## O=C(O)C[C@@H]1CC[C@H](c2ccccc2)C1

Energy above the relaxed shape: 2.65 eV

31
positions, forces
O -2.61 -0.93 3.01 0.80 -2.98 2.79
C -3.29 -0.37 2.27 0.08 5.56 -4.21
O -4.58 -0.42 1.94 -1.69 -4.76 3.19
C -2.76 0.81 1.40 0.87 -1.27 -0.56
C -1.24 0.89 1.45 -0.42 -1.17 -8.28
C -0.62 2.09 0.63 -3.15 -0.95 -0.47
C 0.79 1.64 0.39 2.30 3.77 -0.94
C 0.90 0.15 0.40 1.36 -1.25 -0.47
C 1.61 -0.48 -0.84 -0.50 0.14 2.67
C 2.64 -1.41 -0.60 -1.78 1.89 -0.36
C 3.21 -1.96 -1.69 3.77 -3.48 -2.35
C 2.81 -1.67 -3.03 0.30 0.06 3.02
C 1.80 -0.76 -3.13 1.05 -1.74 -5.99
C 1.22 -0.21 -2.12 -4.25 3.86 3.94
C -0.49 -0.30 0.64 -3.47 -0.76 0.07
H -4.91 -1.26 2.52 0.45 2.75 -1.94
H -3.16 0.65 0.34 0.70 0.57 1.43
H -3.05 1.75 1.81 -1.11 0.53 0.16
H -0.81 0.90 2.31 1.95 0.05 5.83
H -0.82 3.00 1.23 0.60 0.08 -0.53
H -1.24 2.17 -0.37 1.17 0.02 1.79
H 1.15 2.13 -0.57 -0.34 -0.88 0.97
H 1.47 2.12 1.14 -0.65 -0.65 -0.51
H 1.48 -0.14 1.27 0.23 -0.01 -0.02
H 2.97 -1.61 0.37 0.35 -0.36 1.05
H 4.09 -2.74 -1.54 -1.97 1.76 -0.35
H 3.25 -2.07 -3.89 0.73 -0.75 -0.88
H 1.42 -0.56 -4.13 0.14 0.16 0.06
H 0.33 0.51 -2.28 1.51 -1.15 0.28
H -1.03 -0.45 -0.34 0.37 0.48 0.72
H -0.66 -1.27 1.15 0.63 0.48 -0.10

## C=C/C=C(/OC)C(=O)Cc1ccccc1

Energy above the relaxed shape: 1.72 eV

29
positions, forces
C -3.33 1.36 2.35 -3.28 -0.88 -0.75
C -2.65 1.32 1.23 1.55 0.00 -2.67
C -1.20 1.58 1.19 0.36 -0.06 4.16
C -0.29 1.48 0.23 0.03 0.86 -0.83
O 1.06 1.74 0.28 -0.42 -0.47 1.73
C 1.60 1.85 1.67 -1.10 0.55 -2.50
C -0.72 1.19 -1.15 5.36 -2.10 -0.63
O -1.77 1.32 -1.63 -4.90 1.12 -1.07
C 0.38 0.50 -2.07 1.29 2.77 1.60
C 0.71 -0.84 -1.52 -0.83 1.63 -0.81
C -0.25 -1.80 -1.64 1.13 -2.09 1.69
C 0.09 -3.07 -1.06 -2.58 0.02 -1.90
C 1.32 -3.35 -0.61 1.96 1.57 0.66
C 2.31 -2.25 -0.55 0.09 -6.81 2.61
C 1.94 -1.05 -0.89 0.78 2.35 -1.64
H -2.90 1.56 3.29 0.23 0.20 0.78
H -4.44 1.12 2.22 1.83 0.54 0.79
H -3.08 1.10 0.23 -0.10 0.13 1.01
H -0.84 1.72 2.29 -0.32 -0.01 -2.08
H 2.63 2.00 1.48 1.17 0.06 0.05
H 1.43 0.93 2.18 -0.29 -0.10 0.54
H 1.19 2.78 2.06 -0.10 -0.38 0.61
H 1.29 1.23 -1.98 -1.42 -1.51 -0.63
H -0.05 0.47 -3.06 0.08 0.03 -0.15
H -1.24 -1.67 -2.05 0.05 0.35 -0.20
H -0.66 -3.88 -1.16 0.50 0.44 0.33
H 1.53 -4.33 -0.22 0.35 -0.08 0.01
H 3.26 -2.62 -0.06 -0.81 1.24 -0.91
H 2.75 -0.33 -0.94 -0.59 0.64 0.18

## COC[C@@H](Cl)OC(C)=O

Energy above the relaxed shape: 0.46 eV

18
positions, forces
C 2.76 -1.28 0.49 -3.47 -1.72 1.10
O 1.60 -0.40 0.55 1.28 -1.32 1.16
C 1.35 0.12 -0.67 -0.19 3.46 -2.05
C 0.12 1.07 -0.59 0.06 -2.61 0.78
Cl -0.14 1.97 -2.05 0.02 0.11 -0.46
O -0.99 0.17 -0.33 0.53 1.43 -0.09
C -2.00 0.77 0.38 -0.40 -1.21 -0.37
C -3.13 -0.21 0.54 1.31 -1.87 0.35
O -1.99 1.88 0.78 0.22 0.87 0.24
H 2.54 -2.10 -0.23 0.16 0.44 0.57
H 3.61 -0.80 0.19 2.21 1.60 -0.76
H 2.86 -1.67 1.51 0.08 0.08 -0.60
H 2.19 0.82 -1.01 -0.60 -1.00 0.22
H 1.15 -0.60 -1.46 0.05 -0.44 -0.14
H 0.22 1.76 0.22 -0.01 0.39 0.37
H -3.51 -0.49 -0.44 -0.08 0.06 -0.07
H -3.90 0.20 1.15 -0.49 0.32 0.38
H -2.71 -1.17 1.01 -0.68 1.40 -0.62

## C=C(C)C(CB(O)O)(OC)OC

Energy above the relaxed shape: 0.55 eV

27
positions, forces
C -1.92 -0.80 -0.85 -0.01 0.00 -0.04
C -1.15 -0.75 0.24 0.01 -0.01 0.20
C -1.58 -1.33 1.55 0.00 0.01 -0.02
C 0.24 -0.13 0.23 -0.06 -0.57 -1.02
C 0.61 0.46 -1.19 0.81 6.13 6.98
B -0.22 1.84 -1.44 0.21 -0.96 -0.54
O -0.79 2.64 -0.50 0.26 -0.19 0.02
O -0.35 2.17 -2.76 -0.08 0.22 -0.04
O 1.19 -1.11 0.61 0.02 -0.03 0.13
C 1.38 -2.17 -0.30 0.01 0.01 0.06
O 0.23 0.81 1.29 0.11 0.00 -0.59
C 1.49 1.35 1.66 0.07 0.02 0.01
H -2.90 -1.26 -0.80 -0.01 -0.02 0.00
H -1.63 -0.39 -1.80 -0.02 0.00 0.01
H -2.55 -1.82 1.45 -0.02 -0.01 0.01
H -1.64 -0.56 2.31 0.00 -0.01 0.00
H -0.85 -2.06 1.90 -0.01 0.01 0.00
H 1.67 0.83 -1.02 -0.92 -0.59 -0.57
H 0.56 -0.16 -1.91 -0.31 -4.05 -4.57
H -0.67 2.25 0.37 -0.03 -0.02 0.05
H -0.85 2.98 -2.86 0.01 0.02 -0.03
H 2.01 -2.90 0.20 -0.02 0.02 -0.01
H 0.43 -2.64 -0.57 -0.01 -0.01 0.00
H 1.88 -1.84 -1.21 0.01 0.01 -0.01
H 1.92 1.95 0.86 0.00 0.00 0.00
H 1.30 1.98 2.52 0.00 0.00 0.00
H 2.19 0.56 1.93 -0.02 0.01 -0.01